Conformers (calculated, gas phase, atoms numbered as in the SMILES, hydrogens last, from a machine-learned potential, ±0.004 eV)

Nc1ccc(CC(=O)/C=C(/O)CC(=O)O)cc1:

| conformer | shape | ΔE (eV) |
| --- | --- | --- |
| 1 | H18-N1-C2-C3 157°; C4-C5-C6-C7 -71°; C5-C6-C7-O8 108°; C6-C7-C9-C10 160°; C9-C10-O11-H25 -173°; hydrogen bond O15-H···O8 1.75 Å | 0.000 |
| 2 | H18-N1-C2-C3 27°; C4-C5-C6-C7 -114°; C5-C6-C7-O8 -112°; C6-C7-C9-C10 -175°; C9-C10-O11-H25 -170°; hydrogen bond O11-H···O14 1.75 Å | 0.004 |
| 3 | H18-N1-C2-C3 -28°; C4-C5-C6-C7 95°; C5-C6-C7-O8 1°; C6-C7-C9-C10 -178°; C9-C10-O11-H25 -177°; hydrogen bond O11-H···O14 1.73 Å | 0.051 |
| 4 | H18-N1-C2-C3 157°; C4-C5-C6-C7 -74°; C5-C6-C7-O8 13°; C6-C7-C9-C10 163°; C9-C10-O11-H25 -172°; hydrogen bond O15-H···O8 1.75 Å | 0.052 |
| 5 | H18-N1-C2-C3 -155°; C4-C5-C6-C7 96°; C5-C6-C7-O8 4°; C6-C7-C9-C10 176°; C9-C10-O11-H25 176°; hydrogen bond O11-H···O14 1.73 Å | 0.052 |

Nc1ccc(CC(=O)/C=C(\O)CC(=O)O)cc1:

| conformer | shape | ΔE (eV) |
| --- | --- | --- |
| 1 | H18-N1-C2-C3 27°; C4-C5-C6-C7 72°; C5-C6-C7-O8 -137°; C6-C7-C9-C10 175°; C9-C10-O11-H25 -1°; hydrogen bond O11-H···O8 1.66 Å | 0.000 |
| 2 | H18-N1-C2-C3 -156°; C4-C5-C6-C7 110°; C5-C6-C7-O8 115°; C6-C7-C9-C10 178°; C9-C10-O11-H25 0°; hydrogen bond O11-H···O8 1.65 Å | 0.000 |
| 3 | H18-N1-C2-C3 156°; C4-C5-C6-C7 105°; C5-C6-C7-O8 106°; C6-C7-C9-C10 177°; C9-C10-O11-H25 0°; hydrogen bond O11-H···O8 1.64 Å | 0.011 |
| 4 | H18-N1-C2-C3 -27°; C4-C5-C6-C7 109°; C5-C6-C7-O8 113°; C6-C7-C9-C10 177°; C9-C10-O11-H25 0°; hydrogen bond O11-H···O8 1.62 Å | 0.017 |
| 5 | H18-N1-C2-C3 157°; C4-C5-C6-C7 114°; C5-C6-C7-O8 139°; C6-C7-C9-C10 -179°; C9-C10-O11-H25 -1°; hydrogen bond O11-H···O8 1.60 Å | 0.026 |

Nc1ccc(CC(=O)/C=C(\O)Cl)cc1:

| conformer | shape | ΔE (eV) |
| --- | --- | --- |
| 1 | H15-N1-C2-C3 -157°; C4-C5-C6-C7 65°; C5-C6-C7-O8 -106°; C6-C7-C9-C10 -179°; C9-C10-O11-H22 0°; hydrogen bond O11-H···O8 1.59 Å | 0.000 |
| 2 | H15-N1-C2-C3 -27°; C4-C5-C6-C7 110°; C5-C6-C7-O8 111°; C6-C7-C9-C10 179°; C9-C10-O11-H22 0°; hydrogen bond O11-H···O8 1.59 Å | 0.000 |
| 3 | H15-N1-C2-C3 25°; C4-C5-C6-C7 -114°; C5-C6-C7-O8 -122°; C6-C7-C9-C10 179°; C9-C10-O11-H22 0°; hydrogen bond O11-H···O8 1.59 Å | 0.001 |
| 4 | H15-N1-C2-C3 -157°; C4-C5-C6-C7 -65°; C5-C6-C7-O8 108°; C6-C7-C9-C10 178°; C9-C10-O11-H22 0°; hydrogen bond O11-H···O8 1.59 Å | 0.002 |
| 5 | H15-N1-C2-C3 -27°; C4-C5-C6-C7 89°; C5-C6-C7-O8 13°; C6-C7-C9-C10 -179°; C9-C10-O11-H22 0°; hydrogen bond O11-H···O8 1.59 Å | 0.057 |